# Geometry and vibrations of C=C[C@@H]1CC[C@H](OC)C1, C8H14O (computed, gas phase, Å, at the energy minimum)

Vibrational wavenumbers, cm⁻¹: 28, 80, 129, 148, 207, 269, 295, 336, 386, 448, 490, 553, 664, 682, 815, 839, 889, 931, 945, 962, 981, 992, 1020, 1038, 1077, 1103, 1147, 1153, 1183, 1189, 1229, 1243, 1255, 1284, 1304, 1321, 1329, 1345, 1351, 1365, 1399, 1466, 1477, 1482, 1485, 1500, 1505, 1518, 1692, 2994, 3002, 3023, 3041, 3046, 3051, 3053, 3106, 3109, 3124, 3130, 3137, 3144, 3234
Zero-point energy: 542.7 kJ/mol
Entropy at 298.15 K (vibrations below 60 cm^-1 counted as 60): 400.5 J/(mol K)
Rotational constants (GHz): 3.345, 0.917, 0.793

23
C8H14O
H -1.00 2.27 0.96
C -0.61 2.29 -0.06
H -2.19 0.28 -1.48
H 0.59 0.35 1.22
C -1.45 -0.01 -0.73
H -0.06 3.52 -1.68
H 1.33 -1.81 -0.61
H -1.95 -0.05 0.24
C -0.76 -1.34 -1.02
H 1.71 -1.30 2.24
H 2.08 -2.78 1.34
H -0.45 -1.36 -2.06
C -0.45 3.46 -0.67
H 1.78 0.47 -0.07
H 0.98 -2.83 2.73
H 0.11 1.13 -1.67
H -1.37 -2.22 -0.82
C -0.27 0.97 -0.65
H -0.71 4.40 -0.19
C 0.48 -1.32 -0.12
C 0.76 0.17 0.16
C 1.30 -2.24 1.88
O 0.17 -2.04 1.06